Enthalpies of isomers, calculated (isolated molecules, 298.15 K)

C7H10O5S (±1 kJ/mol):

| isomer | relative enthalpy (kJ/mol) |
| --- | --- |
| CC(=O)COC(=O)/C=C/S(C)(=O)=O | 0.0 |
| CC(=O)COC(=O)/C=C\S(C)(=O)=O | 14.5 |

C4H7N3 (±1.4 kJ/mol):

| isomer | relative enthalpy (kJ/mol) |
| --- | --- |
| CCc1nnc[nH]1 | 0.0 |
| Cc1cn[nH]c1N | 10.4 |
| CCn1nccn1 | 45.9 |

C17H29NOS (±4 kJ/mol):

| isomer | relative enthalpy (kJ/mol) |
| --- | --- |
| C1CC[C@H]2N[C@H](OC[C@@]34CCC[C@@H]3CCC4)SC[C@@H]2C1 | 0.0 |
| CCO[C@H](c1nccs1)[C@@H]1CCCC[C@@]1(C)C(C)(C)C | 50.0 |
| CN(C1CCSCC1)[C@H]1CCC[C@]23COCC[C@H]2C[C@H]13 | 141.3 |
| C=C[C@H]1C[C@H]2CCCS[C@@H]2CC[C@]1(O)NCC1CCC1 | 144.1 |

C16H30N4O4 (±1.4 kJ/mol):

| isomer | relative enthalpy (kJ/mol) |
| --- | --- |
| CC(=O)N[C@H]1N[C@H]2O[C@H](C(N)=O)[C@@H](N(C)C)C[C@H]2[C@@H]1OCC(C)C | 0.0 |
| CC(=O)N[C@H]1N[C@H]2O[C@H](C(N)=O)[C@H](N(C)C)C[C@H]2[C@@H]1OCC(C)C | 5.8 |
| CC(=O)N[C@H]1N[C@H]2O[C@@H](C(N)=O)[C@@H](N(C)C)C[C@H]2[C@@H]1OCC(C)C | 7.4 |
| CC(=O)N[C@H]1N[C@H]2O[C@H](C(N)=O)[C@@H](N(C)C)C[C@@H]2[C@H]1OCC(C)C | 33.3 |

C9H13F3O2 (±1 kJ/mol):

| isomer | relative enthalpy (kJ/mol) |
| --- | --- |
| FC(F)(F)[C@H]1OCC[C@H]2CCC[C@H]2O1 | 0.0 |
| FC(F)(F)[C@H]1OCC[C@H]2CCC[C@@H]2O1 | 0.1 |
| FC(F)(F)[C@H]1OCC[C@@H]2CCC[C@H]2O1 | 1.3 |
| FC(F)(F)[C@H]1OCC[C@@H]2CCC[C@@H]2O1 | 2.1 |

C11H11N3O3S3 (±1.3 kJ/mol):

| isomer | relative enthalpy (kJ/mol) |
| --- | --- |
| CS(=O)(=O)c1nc(SCc2cccc(/C=N/O)c2)ns1 | 0.0 |
| CS(=O)(=O)c1nc(SCc2cccc(/C=N\O)c2)ns1 | 13.2 |

C14H18OS (±1.1 kJ/mol):

| isomer | relative enthalpy (kJ/mol) |
| --- | --- |
| C=C[C@H](C[C@@H](C=C)SC)Oc1ccccc1 | 0.0 |
| C=C[C@@H](C[C@@H](C=C)Oc1ccccc1)SC | 4.9 |

C13H16N2S (±1.1 kJ/mol):

| isomer | relative enthalpy (kJ/mol) |
| --- | --- |
| C(=N\[C@H]1CCSc2ccccc2C1)/[C@@H]1CN1 | 0.0 |
| C(=N\[C@H]1CCSc2ccccc2C1)/[C@H]1CN1 | 0.0 |
| C(=N/[C@H]1CCSc2ccccc2C1)/[C@@H]1CN1 | 18.4 |
| C(=N/[C@H]1CCSc2ccccc2C1)/[C@H]1CN1 | 20.0 |